## Conformers (computed, gas phase, atoms numbered as in the SMILES, hydrogens last, ±0.4 kJ/mol)

### NC[C@@H]1CCCCNC1

conformer: shape | relative energy (kJ/mol)
1: H10-N1-C2-C3 -66°; N1-C2-C3-C4 -67° | 0.00
2: H10-N1-C2-C3 -176°; N1-C2-C3-C4 -178° | 0.01
3: H10-N1-C2-C3 55°; N1-C2-C3-C4 -177° | 1.63
4: H10-N1-C2-C3 -70°; N1-C2-C3-C4 58° | 2.81
5: H10-N1-C2-C3 60°; N1-C2-C3-C4 57° | 4.99

### CCNCC=O

1: C1-C2-N3-C4 175°; C2-N3-C4-C5 -75°; N3-C4-C5-O6 -8° | 0.00
2: C1-C2-N3-C4 -177°; C2-N3-C4-C5 158°; N3-C4-C5-O6 -12° | 0.98
3: C1-C2-N3-C4 -71°; C2-N3-C4-C5 -152°; N3-C4-C5-O6 10° | 2.56
4: C1-C2-N3-C4 -80°; C2-N3-C4-C5 -76°; N3-C4-C5-O6 -6° | 3.67
5: C1-C2-N3-C4 -60°; C2-N3-C4-C5 94°; N3-C4-C5-O6 6° | 5.35

### C=C[C@@H](N/C=C/[N+](=O)[O-])C(=O)OC

1: C1-C2-C3-N4 129°; C2-C3-N4-C5 -74°; C3-N4-C5-C6 3°; C5-C6-N7-O8 -180°; C2-C3-C10-O11 -108° | 0.00
2: C1-C2-C3-N4 -5°; C2-C3-N4-C5 -73°; C3-N4-C5-C6 178°; C5-C6-N7-O8 0°; C2-C3-C10-O11 -114° | 5.97
3: C1-C2-C3-N4 -3°; C2-C3-N4-C5 -81°; C3-N4-C5-C6 7°; C5-C6-N7-O8 0°; C2-C3-C10-O11 64° | 7.15
4: C1-C2-C3-N4 120°; C2-C3-N4-C5 -60°; C3-N4-C5-C6 175°; C5-C6-N7-O8 0°; C2-C3-C10-O11 -106° | 8.16
5: C1-C2-C3-N4 130°; C2-C3-N4-C5 -72°; C3-N4-C5-C6 -4°; C5-C6-N7-O8 -179°; C2-C3-C10-O11 86° | 10.68